## Calculated electron affinities of radicals (gas phase, 298.15 K, ±2 kJ/mol)

radical	anion	electron affinity (kJ/mol)
[NH]C(=O)COc1cccc(C=O)c1	[NH-]C(=O)COc1cccc(C=O)c1	333.6
NC(=O)[CH]Oc1cccc(C=O)c1	NC(=O)[CH-]Oc1cccc(C=O)c1	176.2